Heats of reaction, calculated (isolated molecules, 298.15 K, ±3 kJ/mol)

reaction: heat of reaction (kJ/mol), Gibbs energy of reaction (kJ/mol)
- NCCC(O)(O)C=O + CO = COC(O)C(O)(O)CCN: -44, 9
- NCCC(O)(O)C=O + NO = NCCC(O)(O)C=NO + O: -52, -47
- ON=CC1CCOCC1 + [H][H] = ONCC1CCOCC1: -58, -21
- ON=CC1CCOCC1 + ClCl = ON=CC1(Cl)CCOCC1 + Cl: -129, -125
- C=CC(OCC=CSC)c1ccc(C#N)cc1 + O = C=CC(OCC=CSC)c1ccc(C(N)=O)cc1: -79, -30
- C=CC(OCC=CSC)c1ccc(C#N)cc1 + O = CSC=CCOC(CCO)c1ccc(C#N)cc1: -47, -1
- Cc1ccc(C2C=CCCC2S(C)(=O)=O)cc1 + ClCl = Cc1ccc(C2(Cl)C=CCCC2S(C)(=O)=O)cc1 + Cl: -110, -103
- Cc1ccc(C2C=CCCC2S(C)(=O)=O)cc1 + ClCl = Cc1ccc(C2C=CCC(Cl)C2S(C)(=O)=O)cc1 + Cl: -118, -114
- CC1CCC(F)CN1 + ClCl = CC1(Cl)CCC(F)CN1 + Cl: -156, -152
- CC1CCC(F)CN1 + ClCl = CC1NCC(F)CC1Cl + Cl: -128, -126